## Calculated deprotonation enthalpies (gas phase, 298.15 K, ±0.5 kcal/mol)

### CSN1CCC(NC(C)=O)CC1

| ion formed | atom | deprotonation enthalpy (kcal/mol) |
| --- | --- | --- |
| CSN1CCC([N-]C(C)=O)CC1 | N | 354.2 |
| [CH2-]C(=O)NC1CCN(SC)CC1 | C | 373.3 |

### CSN1CCC(OC(C)=O)CC1

| ion formed | atom | deprotonation enthalpy (kcal/mol) |
| --- | --- | --- |
| [CH2-]C(=O)OC1CCN(SC)CC1 | C | 368.6 |

### CSN1CCC(S(C)(=O)=O)CC1

| ion formed | atom | deprotonation enthalpy (kcal/mol) |
| --- | --- | --- |
| [CH2-]S(=O)(=O)C1CCN(SC)CC1 | C | 361.4 |
| CSN1CC[C-](S(C)(=O)=O)CC1 | C | 363.2 |